**Conformers, calculated (gas phase, atoms numbered as in the SMILES, hydrogens last, machine-learned potential, ±0.1 kcal/mol)**

**CC[C@H](Br)[C@@H]1CO1**

conformer,shape,energy above the lowest (kcal/mol)
1,C1-C2-C3-Br4 -69°; C2-C3-C5-C6 24°,0.00
2,C1-C2-C3-Br4 -174°; C2-C3-C5-C6 -96°,0.54
3,C1-C2-C3-Br4 -64°; C2-C3-C5-C6 142°,1.27
4,C1-C2-C3-Br4 -159°; C2-C3-C5-C6 45°,1.40
5,C1-C2-C3-Br4 -175°; C2-C3-C5-C6 134°,1.73

**C(=C(/C1CCC1)C1CC1)/[C@H]1CO1**

conformer,shape,energy above the lowest (kcal/mol)
1,C1-C2-C3-C4 -108°; C1-C2-C7-C8 -21°; C2-C1-C10-C11 148°,0.00
2,C1-C2-C3-C4 135°; C1-C2-C7-C8 -93°; C2-C1-C10-C11 155°,0.08
3,C1-C2-C3-C4 166°; C1-C2-C7-C8 24°; C2-C1-C10-C11 150°,0.34
4,C1-C2-C3-C4 -51°; C1-C2-C7-C8 -27°; C2-C1-C10-C11 149°,2.19
5,C1-C2-C3-C4 -164°; C1-C2-C7-C8 15°; C2-C1-C10-C11 -109°,2.40